# Computed electron affinities of radicals (isolated molecules, 298.15 K, machine-learned potential, ±2 kJ/mol)

radical	anion	electron affinity (kJ/mol)
CS(=O)C=CC(=O)OCCC[O]	CS(=O)C=CC(=O)OCCC[O-]	215.6
[CH2]S(=O)C=CC(=O)OCCCO	[CH2-]S(=O)C=CC(=O)OCCCO	229.8
[CH2]S(=O)C=CC(=O)OCC(F)F	[CH2-]S(=O)C=CC(=O)OCC(F)F	230.9